# Geometry and vibrations of COC[C@H](O)[C@H](O)CC1CC1, C8H16O3 (computed, gas phase, Å, at the energy minimum)

Frequencies (harmonic, cm-1): 42, 50, 91, 106, 132, 186, 194, 232, 239, 305, 322, 349, 391, 421, 438, 495, 544, 608, 770, 775, 783, 828, 842, 898, 932, 955, 983, 1020, 1044, 1055, 1078, 1097, 1116, 1139, 1145, 1156, 1174, 1190, 1204, 1226, 1231, 1251, 1254, 1286, 1305, 1344, 1380, 1395, 1418, 1431, 1441, 1468, 1472, 1481, 1495, 1500, 1509, 1519, 1525, 3002, 3008, 3028, 3050, 3054, 3066, 3068, 3079, 3143, 3145, 3146, 3150, 3228, 3242, 3749, 3779
Zero-point energy: 629 kJ/mol
Entropy at 298.15 K (vibrations below 60 cm^-1 counted as 60): 458.6 J/(mol K)
Rotational constants (GHz): 1.450, 0.686, 0.603

27
C8H16O3
H 0.102 -0.455 -4.074
C 0.971 0.894 0.689
H -2.362 1.790 -0.981
H -0.757 2.097 1.050
H 2.885 -0.765 1.792
H 0.697 -1.843 1.275
O -2.644 1.058 -0.422
C -1.056 -0.655 -1.029
C 0.925 0.231 2.042
H 1.352 0.194 -0.061
H -0.297 -1.323 -0.609
H -1.195 -1.523 -3.492
H 2.382 -0.556 3.529
H -1.680 -0.115 0.915
H 1.667 1.735 0.716
H 0.455 0.825 2.816
H -0.048 1.743 -1.627
C -0.376 1.455 0.253
C -1.456 0.405 -0.018
H -1.943 -1.248 -1.274
C -0.282 -0.992 -3.212
C 0.756 -1.257 2.180
O -0.249 2.313 -0.876
O -0.549 -0.043 -2.203
H 0.165 -1.633 3.001
C 2.079 -0.614 2.496
H 0.462 -1.720 -2.877